Conformers, calculated (gas phase, atoms numbered as in the SMILES, hydrogens last, machine-learned potential, ±0.4 kJ/mol)

**c1nc2c([nH]1)CCCCCC2**

| conformer | shape | relative energy (kJ/mol) |
| --- | --- | --- |
| 1 | differs in other angles | 0.0 |
| 2 | differs in other angles | 7.3 |
| 3 | differs in other angles | 14.8 |

**c1nc2c([nH]1)CCNCC2**

| conformer | shape | relative energy (kJ/mol) |
| --- | --- | --- |
| 1 | differs in other angles | 0.0 |
| 2 | differs in other angles | 12.7 |
| 3 | differs in other angles | 15.4 |

**c1nc2c([nH]1)CNCC2**

| conformer | shape | relative energy (kJ/mol) |
| --- | --- | --- |
| 1 | differs in other angles | 0.0 |
| 2 | differs in other angles | 2.5 |

**c1nc2c([nH]1)NCOCC2**

| conformer | shape | relative energy (kJ/mol) |
| --- | --- | --- |
| 1 | differs in other angles | 0.0 |
| 2 | differs in other angles | 12.0 |